## Isomers (calculated, isolated molecules, 298.15 K)

### C11H13NO3 (±0.011 eV)

{"isomer": "O=C1OC[C@@H](c2ccncc2)[C@@H]1CCO", "relative_enthalpy_ev": 0.000}
{"isomer": "O=C1OC[C@@H](c2ccncc2)[C@H]1CCO", "relative_enthalpy_ev": 0.052}

### C8H11NO3SSi (±0.03 eV)

{"isomer": "CSCO[SiH2]c1ccc([N+](=O)[O-])cc1", "relative_enthalpy_ev": 0.000}
{"isomer": "C[S@@](=O)C[SiH2]c1ccc([N+](=O)[O-])cc1", "relative_enthalpy_ev": 1.389}

### C9H15N2O6PS (±0.013 eV)

{"isomer": "CC[P@@](c1nc(S(C)(=O)=O)no1)[C@H](CO)C(=O)OC", "relative_enthalpy_ev": 0.000}
{"isomer": "CC[P@@](c1nc(S(C)(=O)=O)no1)[C@@H](CO)C(=O)OC", "relative_enthalpy_ev": 0.019}

### C6H11NOS (±0.008 eV)

{"isomer": "C1CS[C@@H]2NCO[C@@H]2C1", "relative_enthalpy_ev": 0.000}
{"isomer": "C1CS[C@@H]2NCO[C@H]2C1", "relative_enthalpy_ev": 0.070}

### C17H19N3O2S (±0.014 eV)

{"isomer": "COC(=O)c1cccc2c(N[C@@H]3SCC[C@H]4NC[C@@H]34)nccc12", "relative_enthalpy_ev": 0.000}
{"isomer": "COC(=O)c1cccc2c(N[C@@H]3SCC[C@@H]4NC[C@@H]43)nccc12", "relative_enthalpy_ev": 0.027}
{"isomer": "COC(=O)c1cccc2c(N[C@@H]3SCC[C@H]4NC[C@H]34)nccc12", "relative_enthalpy_ev": 0.160}
{"isomer": "COC(=O)c1cccc2c(N[C@@H]3SCC[C@@H]4NC[C@H]43)nccc12", "relative_enthalpy_ev": 0.186}

### C9H14O (±0.02 eV)

{"isomer": "C=CC/C=C/C(=O)CCC", "relative_enthalpy_ev": 0.000}
{"isomer": "CC(C)(C)[C@@H]1C=C(C=O)C1", "relative_enthalpy_ev": 0.310}
{"isomer": "C#C[C@@H]1CCC[C@H](CO)C1", "relative_enthalpy_ev": 0.458}
{"isomer": "C=C[C@@H]1CCC=C1COC", "relative_enthalpy_ev": 0.501}
{"isomer": "C/C=C/C=C/C=C/COC", "relative_enthalpy_ev": 0.786}
{"isomer": "C#CCC[C@@H](CC)CC=O", "relative_enthalpy_ev": 0.838}
{"isomer": "C#C[C@@H]1C[C@@H](C(C)C)CO1", "relative_enthalpy_ev": 0.935}
{"isomer": "C1CC([C@@H]2O[C@H]2C2CC2)C1", "relative_enthalpy_ev": 1.579}

### C9H12O4 (±0.01 eV)

{"isomer": "O=C(O)C[C@@H]1CCC=C[C@H]1C(=O)O", "relative_enthalpy_ev": 0.000}
{"isomer": "O=C(O)C[C@@H]1CCC=C[C@@H]1C(=O)O", "relative_enthalpy_ev": 0.049}

### C9H6FNO (±0.02 eV)

{"isomer": "O=Cc1cccc2cc(F)[nH]c12", "relative_enthalpy_ev": 0.000}
{"isomer": "O=Cc1cc2cccc(F)c2[nH]1", "relative_enthalpy_ev": 0.028}
{"isomer": "Fc1nc(-c2ccccc2)co1", "relative_enthalpy_ev": 0.472}
{"isomer": "N#Cc1ccc(C(=O)CF)cc1", "relative_enthalpy_ev": 0.554}
{"isomer": "Fc1ccc(-c2ccon2)cc1", "relative_enthalpy_ev": 1.436}